## Reaction enthalpies from bond strengths (computed, gas phase, 298.15 K, bond dissociation enthalpies in kcal/mol, from a machine-learned potential, ±0.5 kcal/mol)

CC(=O)ONCS(C)(=O)=O + methane, C -> dimethyl sulfone, CS(C)(=O)=O + CNOC(C)=O; broken S-C in CC(=O)ONCS(C)(=O)=O 67.1, C-H in methane, C 104.7; formed S-C in dimethyl sulfone, CS(C)(=O)=O 72.3, C-H in CNOC(C)=O 96.4; ΔH 171.8 - 168.7 = 3.1 kcal/mol